## Interaction energies, calculated (isolated molecules, molecules kept rigid in the shapes that they have in contact, zero with the same shapes far apart, from a machine-learned potential, ±0.4 kJ/mol)

### C[SiH2]Cl and hydrogen bromide (Br), Cl···Br

{"distance_angstrom": 3.48, "interaction_energy_kj_per_mol": -6.2}
{"distance_angstrom": 3.68, "interaction_energy_kj_per_mol": -11.7}
{"distance_angstrom": 3.88, "interaction_energy_kj_per_mol": -12.9}
{"distance_angstrom": 4.08, "interaction_energy_kj_per_mol": -12.2}
{"distance_angstrom": 4.28, "interaction_energy_kj_per_mol": -10.7}
{"distance_angstrom": 4.58, "interaction_energy_kj_per_mol": -8.2}
{"distance_angstrom": 4.88, "interaction_energy_kj_per_mol": -6.0}
{"distance_angstrom": 5.38, "interaction_energy_kj_per_mol": -3.5}
{"distance_angstrom": 5.88, "interaction_energy_kj_per_mol": -2.1}
{"distance_angstrom": 6.88, "interaction_energy_kj_per_mol": -0.8}
{"distance_angstrom": 7.88, "interaction_energy_kj_per_mol": -0.4}
{"distance_angstrom": 9.88, "interaction_energy_kj_per_mol": -0.1}

### [SiH3]c1cncs1 and ethylene (C=C), S···H

{"distance_angstrom": 2.71, "interaction_energy_kj_per_mol": -4.3}
{"distance_angstrom": 2.91, "interaction_energy_kj_per_mol": -9.6}
{"distance_angstrom": 3.11, "interaction_energy_kj_per_mol": -10.8}
{"distance_angstrom": 3.31, "interaction_energy_kj_per_mol": -10.1}
{"distance_angstrom": 3.51, "interaction_energy_kj_per_mol": -8.8}
{"distance_angstrom": 3.81, "interaction_energy_kj_per_mol": -6.7}
{"distance_angstrom": 4.11, "interaction_energy_kj_per_mol": -4.9}
{"distance_angstrom": 4.61, "interaction_energy_kj_per_mol": -2.8}
{"distance_angstrom": 5.11, "interaction_energy_kj_per_mol": -1.7}
{"distance_angstrom": 6.11, "interaction_energy_kj_per_mol": -0.6}
{"distance_angstrom": 7.11, "interaction_energy_kj_per_mol": -0.3}
{"distance_angstrom": 9.11, "interaction_energy_kj_per_mol": -0.1}

### C[S@@](=O)CC[SiH3] and chloroform (ClC(Cl)Cl), Si···Cl

{"distance_angstrom": 3.76, "interaction_energy_kj_per_mol": -28.3}
{"distance_angstrom": 3.96, "interaction_energy_kj_per_mol": -35.5}
{"distance_angstrom": 4.16, "interaction_energy_kj_per_mol": -37.4}
{"distance_angstrom": 4.36, "interaction_energy_kj_per_mol": -36.2}
{"distance_angstrom": 4.56, "interaction_energy_kj_per_mol": -33.2}
{"distance_angstrom": 4.86, "interaction_energy_kj_per_mol": -27.4}
{"distance_angstrom": 5.16, "interaction_energy_kj_per_mol": -21.7}
{"distance_angstrom": 5.66, "interaction_energy_kj_per_mol": -14.1}
{"distance_angstrom": 6.16, "interaction_energy_kj_per_mol": -9.1}
{"distance_angstrom": 7.16, "interaction_energy_kj_per_mol": -4.0}
{"distance_angstrom": 8.16, "interaction_energy_kj_per_mol": -2.0}
{"distance_angstrom": 10.16, "interaction_energy_kj_per_mol": -0.7}